## Calculated geometry of C(=N/c1cccnc1)/N1CC[C@@H]2SCC[C@@H]21, C12H15N3S (isolated molecules, Å, at the energy minimum)

31
C(=N/c1cccnc1)/N1CC[C@@H]2SCC[C@@H]21
C 1.156 -0.779 -1.053
N 0.379 -1.657 -1.574
C -0.969 -1.772 -1.214
C -1.503 -3.007 -0.850
C -2.859 -3.095 -0.575
C -3.647 -1.956 -0.691
N -3.162 -0.771 -1.072
C -1.857 -0.695 -1.327
N 0.986 0.045 0.015
C 0.016 -0.135 1.095
C 0.769 0.390 2.309
C 1.620 1.519 1.735
S 0.666 3.056 1.458
C 0.799 2.979 -0.352
C 2.068 2.184 -0.618
C 2.039 1.009 0.350
H 2.134 -0.665 -1.515
H -0.853 -3.868 -0.786
H -3.304 -4.034 -0.281
H -4.708 -1.994 -0.484
H -1.481 0.269 -1.653
H -0.258 -1.183 1.185
H -0.892 0.443 0.910
H 0.105 0.724 3.103
H 1.426 -0.387 2.704
H 2.478 1.758 2.358
H -0.073 2.479 -0.770
H 0.848 3.993 -0.741
H 2.122 1.843 -1.653
H 2.946 2.798 -0.410
H 3.010 0.507 0.395

Rotational constants (GHz): 1.010, 0.292, 0.276